# Enthalpies of isomers, computed (gas phase, 298.15 K)

## C7H13BO4 (±0.9 kJ/mol)

{"isomer": "COC(=O)[C@@H]1CC[C@H](B(O)O)C1", "delta_h_relative_to_the_lowest_isomer_listed_kj_per_mol": 0}
{"isomer": "COC(=O)[C@@H]1CC[C@@H](B(O)O)C1", "delta_h_relative_to_the_lowest_isomer_listed_kj_per_mol": 17}

## C10H17NO (±2 kJ/mol)

{"isomer": "C=C[C@@H]1CCCC[C@H]1NC(C)=O", "delta_h_relative_to_the_lowest_isomer_listed_kj_per_mol": 0}
{"isomer": "C=C[C@H]1CC[C@H](NC(C)=O)CC1", "delta_h_relative_to_the_lowest_isomer_listed_kj_per_mol": 1}
{"isomer": "C=C(C)[C@@H]1CC[C@H](N(C)C)C1=O", "delta_h_relative_to_the_lowest_isomer_listed_kj_per_mol": 127}

## C10H11NO (±2 kJ/mol)

{"isomer": "Cc1ccc(/C=C/C(N)=O)cc1", "delta_h_relative_to_the_lowest_isomer_listed_kj_per_mol": 0}
{"isomer": "NC(=O)C/C=C/c1ccccc1", "delta_h_relative_to_the_lowest_isomer_listed_kj_per_mol": 14}
{"isomer": "Nc1ccc(/C=C/CC=O)cc1", "delta_h_relative_to_the_lowest_isomer_listed_kj_per_mol": 92}
{"isomer": "CC(=O)/C=C/Cc1ccncc1", "delta_h_relative_to_the_lowest_isomer_listed_kj_per_mol": 95}
{"isomer": "N/C=C\\[C@@H](C=O)c1ccccc1", "delta_h_relative_to_the_lowest_isomer_listed_kj_per_mol": 97}
{"isomer": "C=C[C@@H](C=O)c1ccc(N)cc1", "delta_h_relative_to_the_lowest_isomer_listed_kj_per_mol": 108}
{"isomer": "N[C@@H](C=O)/C=C/c1ccccc1", "delta_h_relative_to_the_lowest_isomer_listed_kj_per_mol": 112}
{"isomer": "C=C/C=C/OCc1ccncc1", "delta_h_relative_to_the_lowest_isomer_listed_kj_per_mol": 191}
{"isomer": "C=COC/C=C/c1ccncc1", "delta_h_relative_to_the_lowest_isomer_listed_kj_per_mol": 193}
{"isomer": "C=CCO/C=C\\c1ccncc1", "delta_h_relative_to_the_lowest_isomer_listed_kj_per_mol": 196}
{"isomer": "C=CO[C@@H](C=C)c1ccncc1", "delta_h_relative_to_the_lowest_isomer_listed_kj_per_mol": 204}
{"isomer": "C=CO[C@@H](C#CC)/C=C/CC#N", "delta_h_relative_to_the_lowest_isomer_listed_kj_per_mol": 370}

## C13H21BrF3N3OSi (±1.3 kJ/mol)

{"isomer": "CC(=O)[C@@H]1[C@H](C(F)(F)F)[C@@H](Br)C[C@@](C#N)([Si](C)(C)C)[C@@H]1NN", "delta_h_relative_to_the_lowest_isomer_listed_kj_per_mol": 0}
{"isomer": "CC(=O)[C@@H]1[C@@H](C(F)(F)F)[C@@H](Br)C[C@@](C#N)([Si](C)(C)C)[C@H]1NN", "delta_h_relative_to_the_lowest_isomer_listed_kj_per_mol": 10}
{"isomer": "CC(=O)[C@@H]1[C@H](C(F)(F)F)[C@@H](Br)C[C@@](C#N)([Si](C)(C)C)[C@H]1NN", "delta_h_relative_to_the_lowest_isomer_listed_kj_per_mol": 10}
{"isomer": "CC(=O)[C@@H]1[C@H](C(F)(F)F)[C@@H](Br)C[C@](C#N)([Si](C)(C)C)[C@@H]1NN", "delta_h_relative_to_the_lowest_isomer_listed_kj_per_mol": 17}

## C4H7FO2 (±0.7 kJ/mol)

{"isomer": "OCC/C(O)=C/F", "delta_h_relative_to_the_lowest_isomer_listed_kj_per_mol": 0}
{"isomer": "OCC/C(O)=C\\F", "delta_h_relative_to_the_lowest_isomer_listed_kj_per_mol": 8}

## C11H9FN6O5S (±1.4 kJ/mol)

{"isomer": "NN(/C=N/O)c1cc(C[N+](=O)[O-])c2c(S)nc(C(=O)O)nc2c1F", "delta_h_relative_to_the_lowest_isomer_listed_kj_per_mol": 0}
{"isomer": "NN(/C=N\\O)c1cc(C[N+](=O)[O-])c2c(S)nc(C(=O)O)nc2c1F", "delta_h_relative_to_the_lowest_isomer_listed_kj_per_mol": 3}